Interaction energies (computed, isolated molecules, molecules kept rigid in the shapes that they have in contact, zero with the same shapes far apart, ±0.1 kcal/mol):

O/C=C/Br and CC=O, H···O

{"distance_angstrom": 1.43, "interaction_energy_kcal_per_mol": -2.9}
{"distance_angstrom": 1.63, "interaction_energy_kcal_per_mol": -7.8}
{"distance_angstrom": 1.83, "interaction_energy_kcal_per_mol": -8.9}
{"distance_angstrom": 2.03, "interaction_energy_kcal_per_mol": -8.3}
{"distance_angstrom": 2.23, "interaction_energy_kcal_per_mol": -7.2}
{"distance_angstrom": 2.53, "interaction_energy_kcal_per_mol": -5.5}
{"distance_angstrom": 2.83, "interaction_energy_kcal_per_mol": -4.1}
{"distance_angstrom": 3.33, "interaction_energy_kcal_per_mol": -2.5}
{"distance_angstrom": 3.83, "interaction_energy_kcal_per_mol": -1.6}
{"distance_angstrom": 4.83, "interaction_energy_kcal_per_mol": -0.8}
{"distance_angstrom": 5.83, "interaction_energy_kcal_per_mol": -0.4}
{"distance_angstrom": 7.83, "interaction_energy_kcal_per_mol": -0.2}

[C-]#[N+]CN(C)C and N, N···N

{"distance_angstrom": 2.78, "interaction_energy_kcal_per_mol": -1.7}
{"distance_angstrom": 2.98, "interaction_energy_kcal_per_mol": -3.7}
{"distance_angstrom": 3.18, "interaction_energy_kcal_per_mol": -4.2}
{"distance_angstrom": 3.38, "interaction_energy_kcal_per_mol": -3.9}
{"distance_angstrom": 3.58, "interaction_energy_kcal_per_mol": -3.4}
{"distance_angstrom": 3.88, "interaction_energy_kcal_per_mol": -2.6}
{"distance_angstrom": 4.18, "interaction_energy_kcal_per_mol": -1.8}
{"distance_angstrom": 4.68, "interaction_energy_kcal_per_mol": -1.1}
{"distance_angstrom": 5.18, "interaction_energy_kcal_per_mol": -0.6}
{"distance_angstrom": 6.18, "interaction_energy_kcal_per_mol": -0.2}
{"distance_angstrom": 7.18, "interaction_energy_kcal_per_mol": -0.1}
{"distance_angstrom": 9.18, "interaction_energy_kcal_per_mol": 0.0}

NC=O and FF, O···F

{"distance_angstrom": 2.18, "interaction_energy_kcal_per_mol": -0.4}
{"distance_angstrom": 2.38, "interaction_energy_kcal_per_mol": -1.8}
{"distance_angstrom": 2.58, "interaction_energy_kcal_per_mol": -2.1}
{"distance_angstrom": 2.78, "interaction_energy_kcal_per_mol": -1.9}
{"distance_angstrom": 2.98, "interaction_energy_kcal_per_mol": -1.7}
{"distance_angstrom": 3.28, "interaction_energy_kcal_per_mol": -1.2}
{"distance_angstrom": 3.58, "interaction_energy_kcal_per_mol": -0.8}
{"distance_angstrom": 4.08, "interaction_energy_kcal_per_mol": -0.4}
{"distance_angstrom": 4.58, "interaction_energy_kcal_per_mol": -0.2}
{"distance_angstrom": 5.58, "interaction_energy_kcal_per_mol": 0.0}
{"distance_angstrom": 6.58, "interaction_energy_kcal_per_mol": 0.0}
{"distance_angstrom": 8.58, "interaction_energy_kcal_per_mol": 0.0}

N=C=NCF and Br, N···Br

{"distance_angstrom": 3.04, "interaction_energy_kcal_per_mol": -1.8}
{"distance_angstrom": 3.24, "interaction_energy_kcal_per_mol": -3.8}
{"distance_angstrom": 3.44, "interaction_energy_kcal_per_mol": -4.2}
{"distance_angstrom": 3.64, "interaction_energy_kcal_per_mol": -3.9}
{"distance_angstrom": 3.84, "interaction_energy_kcal_per_mol": -3.4}
{"distance_angstrom": 4.14, "interaction_energy_kcal_per_mol": -2.5}
{"distance_angstrom": 4.44, "interaction_energy_kcal_per_mol": -1.8}
{"distance_angstrom": 4.94, "interaction_energy_kcal_per_mol": -1.0}
{"distance_angstrom": 5.44, "interaction_energy_kcal_per_mol": -0.6}
{"distance_angstrom": 6.44, "interaction_energy_kcal_per_mol": -0.2}
{"distance_angstrom": 7.44, "interaction_energy_kcal_per_mol": -0.1}
{"distance_angstrom": 9.44, "interaction_energy_kcal_per_mol": 0.0}

O=CC[C@@H](O)Cl and C=O, H···O

{"distance_angstrom": 1.43, "interaction_energy_kcal_per_mol": -2.6}
{"distance_angstrom": 1.63, "interaction_energy_kcal_per_mol": -7.7}
{"distance_angstrom": 1.83, "interaction_energy_kcal_per_mol": -8.8}
{"distance_angstrom": 2.03, "interaction_energy_kcal_per_mol": -8.2}
{"distance_angstrom": 2.23, "interaction_energy_kcal_per_mol": -7.1}
{"distance_angstrom": 2.53, "interaction_energy_kcal_per_mol": -5.4}
{"distance_angstrom": 2.83, "interaction_energy_kcal_per_mol": -4.0}
{"distance_angstrom": 3.33, "interaction_energy_kcal_per_mol": -2.4}
{"distance_angstrom": 3.83, "interaction_energy_kcal_per_mol": -1.6}
{"distance_angstrom": 4.83, "interaction_energy_kcal_per_mol": -0.7}
{"distance_angstrom": 5.83, "interaction_energy_kcal_per_mol": -0.4}
{"distance_angstrom": 7.83, "interaction_energy_kcal_per_mol": -0.2}

CC(N)=O and CS(C)=O, H···O

{"distance_angstrom": 1.44, "interaction_energy_kcal_per_mol": -6.0}
{"distance_angstrom": 1.64, "interaction_energy_kcal_per_mol": -12.4}
{"distance_angstrom": 1.84, "interaction_energy_kcal_per_mol": -13.8}
{"distance_angstrom": 2.04, "interaction_energy_kcal_per_mol": -13.0}
{"distance_angstrom": 2.24, "interaction_energy_kcal_per_mol": -11.5}
{"distance_angstrom": 2.54, "interaction_energy_kcal_per_mol": -9.0}
{"distance_angstrom": 2.84, "interaction_energy_kcal_per_mol": -6.8}
{"distance_angstrom": 3.34, "interaction_energy_kcal_per_mol": -4.4}
{"distance_angstrom": 3.84, "interaction_energy_kcal_per_mol": -2.9}
{"distance_angstrom": 4.84, "interaction_energy_kcal_per_mol": -1.4}
{"distance_angstrom": 5.84, "interaction_energy_kcal_per_mol": -0.8}
{"distance_angstrom": 7.84, "interaction_energy_kcal_per_mol": -0.3}